## Computed conformers (isolated molecules, atoms numbered as in the SMILES, hydrogens last, from a machine-learned potential, ±0.1 kcal/mol)

### C=C/C=C\c1cc(OC(F)(F)F)sc1N

conformer: shape, relative energy (kcal/mol)
1: C1-C2-C3-C4 177°; C3-C4-C5-C6 135°; C6-C7-O8-C9 87°; C7-O8-C9-F10 178°; S13-C14-N15-H22 45°, 0.00
2: C1-C2-C3-C4 -172°; C3-C4-C5-C6 -132°; C6-C7-O8-C9 83°; C7-O8-C9-F10 58°; S13-C14-N15-H22 45°, 0.63
3: C1-C2-C3-C4 175°; C3-C4-C5-C6 -36°; C6-C7-O8-C9 91°; C7-O8-C9-F10 179°; S13-C14-N15-H22 4°, 0.74
4: C1-C2-C3-C4 -176°; C3-C4-C5-C6 -136°; C6-C7-O8-C9 5°; C7-O8-C9-F10 178°; S13-C14-N15-H22 -49°, 1.50
5: C1-C2-C3-C4 -174°; C3-C4-C5-C6 33°; C6-C7-O8-C9 4°; C7-O8-C9-F10 -62°; S13-C14-N15-H22 -117°, 2.39

### C#CCC(=O)CCC(=O)O

1: C2-C3-C4-O5 -139°; C3-C4-C6-C7 154°; C4-C6-C7-C8 -66°; C6-C7-C8-O9 -4°; C7-C8-O10-H18 -180°, 0.00
2: C2-C3-C4-O5 11°; C3-C4-C6-C7 -150°; C4-C6-C7-C8 65°; C6-C7-C8-O9 4°; C7-C8-O10-H18 180°, 1.28
3: C2-C3-C4-O5 144°; C3-C4-C6-C7 -170°; C4-C6-C7-C8 61°; C6-C7-C8-O9 -159°; C7-C8-O10-H18 179°, 1.94
4: C2-C3-C4-O5 1°; C3-C4-C6-C7 -180°; C4-C6-C7-C8 179°; C6-C7-C8-O9 -1°; C7-C8-O10-H18 180°, 2.53

### CN(C)c1cccc(NS(=O)(=O)[C@@H]2CCCO2)c1

1: C1-N2-C4-C5 17°; C7-C8-N9-S10 -118°; C8-N9-S10-O11 -57°; N9-S10-C13-C14 175°, 0.00
2: C1-N2-C4-C5 19°; C7-C8-N9-S10 68°; C8-N9-S10-O11 171°; N9-S10-C13-C14 174°, 0.41
3: C1-N2-C4-C5 165°; C7-C8-N9-S10 71°; C8-N9-S10-O11 173°; N9-S10-C13-C14 172°, 0.52
4: C1-N2-C4-C5 19°; C7-C8-N9-S10 -130°; C8-N9-S10-O11 144°; N9-S10-C13-C14 -175°, 2.16
5: C1-N2-C4-C5 -19°; C7-C8-N9-S10 60°; C8-N9-S10-O11 141°; N9-S10-C13-C14 -178°, 3.09

### N[C@@H]1CCN[C@@H]2CC[C@@H](C(F)(F)F)[C@@H]12

1: H15-N1-C2-C3 -49°; C8-C9-C10-F11 -176°; N1 on C2 equatorial; C7 on C6 equatorial; C9 on C14 equatorial, 0.00
2: H15-N1-C2-C3 -177°; C8-C9-C10-F11 64°; N1 on C2 equatorial; C7 on C6 equatorial; C9 on C14 equatorial, 1.25
3: H15-N1-C2-C3 48°; C8-C9-C10-F11 -57°; N1 on C2 equatorial; C7 on C6 equatorial; C9 on C14 equatorial, 2.44
4: H15-N1-C2-C3 -179°; C8-C9-C10-F11 -175°, 6.09
5: H15-N1-C2-C3 -178°; C8-C9-C10-F11 -175°, 6.81

### N[C@@H]1CCN[C@@H]2CC[C@@H](C(F)(F)F)[C@H]12

1: H15-N1-C2-C3 -61°; C8-C9-C10-F11 52°; N1 on C2 equatorial; C7 on C6 equatorial; C9 on C14 axial, 0.00
2: H15-N1-C2-C3 179°; C8-C9-C10-F11 56°; N1 on C2 equatorial; C7 on C6 equatorial; C9 on C14 axial, 0.37
3: H15-N1-C2-C3 68°; C8-C9-C10-F11 59°; N1 on C2 equatorial; C7 on C6 equatorial; C9 on C14 axial, 1.49
4: H15-N1-C2-C3 -71°; C8-C9-C10-F11 -61°; hydrogen bond N1-H···N5 2.29 Å, 2.12
5: H15-N1-C2-C3 74°; C8-C9-C10-F11 -179°, 3.27

### N[C@@H]1CCN[C@@H]2CC[C@H](C(F)(F)F)[C@@H]12

1: H15-N1-C2-C3 -179°; C8-C9-C10-F11 169°; N1 on C2 equatorial; C7 on C6 equatorial; C9 on C14 equatorial, 0.00
2: H15-N1-C2-C3 -51°; C8-C9-C10-F11 -53°; N1 on C2 equatorial; C7 on C6 equatorial; C9 on C14 equatorial, 0.46
3: H15-N1-C2-C3 175°; C8-C9-C10-F11 -178°, 4.26
4: H15-N1-C2-C3 59°; C8-C9-C10-F11 -64°, 5.62
5: H15-N1-C2-C3 -60°; C8-C9-C10-F11 51°, 7.00